Electron affinities of radicals, calculated (isolated molecules, 298.15 K, machine-learned potential, ±0.02 eV)

radical                                 anion                                    electron affinity (eV)
COC1CCC1C[NH]                           COC1CCC1C[NH-]                           0.968
CS(=O)[C]1CCC1                          CS(=O)[C-]1CCC1                          1.482
[CH2]S(=O)C1CCC1                        [CH2-]S(=O)C1CCC1                        1.718
CS(=O)C1CC[C]1C(N)=O                    CS(=O)C1CC[C-]1C(N)=O                    1.856
CS(=O)[C]1CCC1C(N)=O                    CS(=O)[C-]1CCC1C(N)=O                    1.918
CS(=O)[C]1CCC1c1ccncc1                  CS(=O)[C-]1CCC1c1ccncc1                  1.947
[CH2]S(=O)C1CCC1c1ccncc1                [CH2-]S(=O)C1CCC1c1ccncc1                2.027
CS(=O)(=O)[C]1CCC1c1ccccc1              CS(=O)(=O)[C-]1CCC1c1ccccc1              2.093
CS(=O)[C]1CCC1c1ccc([N+](=O)[O-])cc1    CS(=O)[C-]1CCC1c1ccc([N+](=O)[O-])cc1    2.112
[CH2]S(=O)C1CCC1c1ccc([N+](=O)[O-])cc1  [CH2-]S(=O)C1CCC1c1ccc([N+](=O)[O-])cc1  2.168
[CH2]S(=O)C1CCC1C(N)=O                  [CH2-]S(=O)C1CCC1C(N)=O                  2.351
CS(=O)(=O)[C]1CCC1F                     CS(=O)(=O)[C-]1CCC1F                     2.373
[CH2]S(=O)(=O)C1CCC1c1ccccc1            [CH2-]S(=O)(=O)C1CCC1c1ccccc1            2.391
[CH2]S(=O)(=O)C1CCC1F                   [CH2-]S(=O)(=O)C1CCC1F                   2.396
CS(=O)C1CCC1C([NH])=O                   CS(=O)C1CCC1C([NH-])=O                   3.348